## Interaction energies of NC[P@@H]O and hydrogen sulfide, S, N···S (calculated, isolated molecules, molecules kept rigid in the shapes that they have in contact, zero with the same shapes far apart, machine-learned potential, ±0.4 kJ/mol)

{"distance_angstrom": 3.07, "interaction_energy_kj_per_mol": -8}
{"distance_angstrom": 3.27, "interaction_energy_kj_per_mol": -16}
{"distance_angstrom": 3.47, "interaction_energy_kj_per_mol": -18}
{"distance_angstrom": 3.67, "interaction_energy_kj_per_mol": -17}
{"distance_angstrom": 3.87, "interaction_energy_kj_per_mol": -15}
{"distance_angstrom": 4.17, "interaction_energy_kj_per_mol": -11}
{"distance_angstrom": 4.47, "interaction_energy_kj_per_mol": -8}
{"distance_angstrom": 4.97, "interaction_energy_kj_per_mol": -5}
{"distance_angstrom": 5.47, "interaction_energy_kj_per_mol": -3}
{"distance_angstrom": 6.47, "interaction_energy_kj_per_mol": -1}
{"distance_angstrom": 7.47, "interaction_energy_kj_per_mol": -1}
{"distance_angstrom": 9.47, "interaction_energy_kj_per_mol": 0}